**Enthalpies of isomers (computed, isolated molecules, 298.15 K)**

C8H9NS (±0.8 kJ/mol):

| isomer | relative enthalpy (kJ/mol) |
| --- | --- |
| Nc1cccc(/C=C/S)c1 | 0 |
| Nc1cccc(/C=C\S)c1 | 2 |

C12H18O (±2 kJ/mol):

| isomer | relative enthalpy (kJ/mol) |
| --- | --- |
| CC(C)C[C@@H](CO)c1ccccc1 | 0 |
| C=CC[C@@H](C=C)C[C@@H](C=C)[C@@H]1CO1 | 305 |